Calculated positions (Å), relaxed molecules. Atoms in no particular order

atom x y z
N1 -1.425 -0.410 0.731
H2 1.151 -0.898 0.822
H3 0.592 2.771 0.014
H4 -1.126 -0.826 1.605
N5 0.340 1.802 0.079
H6 -2.402 -0.623 0.592
O7 2.314 1.178 -0.831
H8 -0.524 1.510 0.503
H9 1.410 -1.145 -0.898
F10 -0.740 -2.287 -0.465
C11 -0.635 -0.892 -0.348
C12 1.237 0.883 -0.350
C13 0.835 -0.574 -0.174
H14 -1.026 -0.487 -1.281

Bonds of each atom but hydrogen, with their lengths:
N1: H4 1.013, H6 1.010, C11 1.422
N5: H3 1.003, H8 1.006, C12 1.354
O7: C12 1.216
F10: C11 1.404
C11: N1 1.422, F10 1.404, C13 1.514, H14 1.090
C12: N5 1.354, O7 1.216, C13 1.522
C13: H2 1.094, H9 1.087, C11 1.514, C12 1.522

Double bond: O7=C12

C11 [C@H]: H14, N1, F10 anticlockwise seen from C13

SMILES: NC(=O)C[C@H](N)F

Atoms in the order of the SMILES: N5, C12, O7, C13, C11, N1, F10


atom x y z
C1 0.617 0.369 -0.026
F2 0.932 -0.318 2.630
H3 0.449 1.444 0.023
H4 -1.610 -0.342 -1.209
Cl5 0.904 -1.849 -1.570
F6 -1.186 -0.698 2.744
H7 1.053 0.427 -2.106
N8 -0.966 0.130 -1.828
O9 -0.338 -0.300 0.805
C10 0.373 -0.096 -1.440
H11 1.627 0.121 0.291
C12 -0.258 -0.009 2.109
F13 -0.456 1.292 2.354
H14 -1.138 -0.171 -2.775

Bonds of each atom but hydrogen, with their lengths:
C1: H3 1.089, O9 1.432, C10 1.508, H11 1.087
F2: C12 1.335
Cl5: C10 1.836
F6: C12 1.319
N8: H4 1.010, C10 1.412, H14 1.008
O9: C1 1.432, C12 1.338
C10: C1 1.508, Cl5 1.836, H7 1.086, N8 1.412
C12: F2 1.335, F6 1.319, O9 1.338, F13 1.339
F13: C12 1.339

C10 [C@H]: H7, Cl5, C1 anticlockwise seen from N8

SMILES: N[C@H](Cl)COC(F)(F)F

Atoms in the order of the SMILES: N8, C10, Cl5, C1, O9, C12, F13, F2, F6


atom x y z
C1 -2.114 2.664 -2.957
C2 1.571 0.352 -0.706
H3 0.503 -2.736 3.409
C4 1.222 0.650 0.697
C5 1.396 -2.997 2.838
H6 -4.039 2.869 -2.025
H7 3.227 0.127 1.467
H8 2.278 -2.694 3.401
C9 -2.740 1.567 -0.914
C10 -1.481 0.984 -0.838
H11 -1.255 0.304 -0.028
H12 1.430 -4.079 2.712
H13 1.261 0.429 -2.759
C14 2.257 0.496 1.771
C15 0.827 0.638 -1.787
H16 -3.477 1.351 -0.152
C17 -0.513 1.241 -1.816
H18 -0.484 -2.096 -0.311
C19 -0.273 -2.625 0.617
H20 -0.129 2.266 -3.660
C21 -3.060 2.415 -1.968
H22 -1.032 -2.369 1.358
P23 1.417 -2.188 1.189
H24 2.535 -0.116 -0.871
H25 2.269 1.222 2.570
C26 -0.859 2.075 -2.884
H27 0.330 -0.339 2.465
H28 0.508 1.449 0.835
H29 -0.323 -3.695 0.416
H30 -2.356 3.313 -3.788
C31 1.108 -0.477 1.719

Bonds of each atom but hydrogen, with their lengths:
C1: C21 1.391, C26 1.388, H30 1.082
C2: C4 1.476, C15 1.343, H24 1.084
C4: C2 1.476, C14 1.499, H28 1.080, C31 1.526
C5: H3 1.092, H8 1.089, H12 1.090, P23 1.837
C9: C10 1.390, H16 1.082, C21 1.390
C10: C9 1.390, H11 1.081, C17 1.400
C14: C4 1.499, H7 1.081, H25 1.080, C31 1.507
C15: C2 1.343, H13 1.085, C17 1.470
C17: C10 1.400, C15 1.470, C26 1.399
C19: H18 1.089, H22 1.091, P23 1.837, H29 1.090
C21: C1 1.391, H6 1.081, C9 1.390
P23: C5 1.837, C19 1.837, C31 1.818
C26: C1 1.388, C17 1.399, H20 1.082
C31: C4 1.526, C14 1.507, P23 1.818, H27 1.087

Double bond: C2=C15
Aromatic bonds: C1:C21, C1:C26, C9:C10, C9:C21, C10:C17, C17:C26

C2=C15 Z: C4 and C17 on the same side

SMILES: CP(C)[C@H]1C[C@H]1/C=C\c1ccccc1

Atoms in the order of the SMILES: C5, P23, C19, C31, C14, C4, C2, C15, C17, C26, C1, C21, C9, C10


atom x y z
H1 0.317 -0.570 -2.767
Br2 3.229 -1.208 -3.225
C3 0.445 1.337 0.034
C4 -0.979 -0.539 -0.421
C5 0.907 -0.038 -2.023
H6 -1.255 -1.380 -1.042
H7 0.014 2.434 1.822
H8 1.277 0.881 -2.475
O9 2.249 -2.593 -0.118
H10 1.277 1.974 -0.238
C11 -2.136 1.095 2.813
C12 -0.271 1.598 1.194
H13 -2.951 1.789 2.601
C14 -1.350 0.798 1.568
H15 -2.522 -0.911 1.017
H16 -1.505 1.551 3.575
N17 1.700 -2.226 -1.142
C18 -1.691 -0.273 0.744
C19 0.098 0.265 -0.789
H20 -2.571 0.188 3.227
O21 0.848 -2.839 -1.759
H22 2.750 -0.450 -0.913
C23 2.119 -0.881 -1.681

Bonds of each atom but hydrogen, with their lengths:
Br2: C23 1.929
C3: H10 1.083, C12 1.388, C19 1.395
C4: H6 1.081, C18 1.391, C19 1.393
C5: H1 1.088, H8 1.089, C19 1.506, C23 1.515
O9: N17 1.218
C11: H13 1.091, C14 1.502, H16 1.089, H20 1.088
C12: C3 1.388, H7 1.084, C14 1.394
C14: C11 1.502, C12 1.394, C18 1.394
N17: O9 1.218, O21 1.218, C23 1.508
C18: C4 1.391, C14 1.394, H15 1.083
C19: C3 1.395, C4 1.393, C5 1.506
O21: N17 1.218
C23: Br2 1.929, C5 1.515, N17 1.508, H22 1.083

Double bond: O9=N17
Aromatic bonds: C3:C12, C3:C19, C4:C18, C4:C19, C12:C14, C14:C18

C23 [C@H]: H22, Br2, N17 anticlockwise seen from C5

SMILES: Cc1ccc(C[C@H](Br)[N+](=O)[O-])cc1

Atoms in the order of the SMILES: C11, C14, C18, C4, C19, C5, C23, Br2, N17, O9, O21, C3, C12


atom x y z
C1 0.640 2.922 -1.026
C2 -1.543 -0.917 1.152
H3 1.403 -1.660 -3.357
C4 0.176 0.653 -0.948
C5 1.077 1.629 -0.632
H6 -1.260 -0.227 3.288
H7 -2.358 -1.599 0.921
C8 -0.585 2.896 -1.631
C9 -0.909 -0.954 2.561
H10 -0.005 -2.331 0.542
O11 1.095 -0.960 -2.770
C12 -0.147 -1.256 0.600
H13 0.647 0.373 1.808
S14 -1.219 1.313 -1.725
N15 0.276 -0.726 -0.688
H16 -1.830 0.100 0.888
O17 0.859 -2.792 -1.487
H18 2.020 1.416 -0.151
H19 1.344 -1.193 2.297
H20 -0.961 -1.951 2.996
C21 0.463 -0.696 1.898
H22 1.210 3.825 -0.875
H23 -1.142 3.727 -2.030
C24 0.750 -1.595 -1.630

Bonds of each atom but hydrogen, with their lengths:
C1: C5 1.421, C8 1.367, H22 1.078
C2: H7 1.088, C9 1.546, C12 1.539, H16 1.089
C4: C5 1.365, S14 1.728, N15 1.407
C5: C1 1.421, C4 1.365, H18 1.080
C8: C1 1.367, S14 1.708, H23 1.077
C9: C2 1.546, H6 1.086, H20 1.089, C21 1.545
O11: H3 0.964, C24 1.350
C12: C2 1.539, H10 1.086, N15 1.456, C21 1.540
S14: C4 1.728, C8 1.708
N15: C4 1.407, C12 1.456, C24 1.366
O17: C24 1.210
C21: C9 1.545, C12 1.540, H13 1.088, H19 1.087
C24: O11 1.350, N15 1.366, O17 1.210

Double bond: O17=C24
Aromatic bonds: C1:C5, C1:C8, C4:C5, C4:S14, C8:S14

SMILES: O=C(O)N(c1cccs1)C1CCC1

Atoms in the order of the SMILES: O17, C24, O11, N15, C4, C5, C1, C8, S14, C12, C21, C9, C2


atom x y z
H1 -2.921 -0.454 -0.262
C2 1.310 -1.117 0.222
Si3 2.306 -1.171 -1.423
H4 -2.103 -0.471 1.317
H5 3.550 -1.909 -1.147
H6 -1.403 1.999 1.443
P7 -0.732 0.565 -0.438
H8 1.401 0.984 0.601
H9 -1.642 -1.628 0.056
O10 1.145 -2.168 0.819
C11 -1.287 2.118 0.365
H12 0.354 0.065 1.733
H13 -0.567 2.911 0.166
H14 2.616 0.189 -1.908
C15 -1.968 -0.605 0.244
H16 1.498 -1.893 -2.421
C17 0.685 0.164 0.698
H18 -2.243 2.418 -0.064

Bonds of each atom but hydrogen, with their lengths:
C2: Si3 1.924, O10 1.220, C17 1.503
Si3: C2 1.924, H5 1.473, H14 1.477, H16 1.473
P7: C11 1.834, C15 1.833, C17 1.860
O10: C2 1.220
C11: H6 1.091, P7 1.834, H13 1.089, H18 1.090
C15: H1 1.090, H4 1.090, P7 1.833, H9 1.090
C17: C2 1.503, P7 1.860, H8 1.093, H12 1.091

Double bond: C2=O10

SMILES: CP(C)CC(=O)[SiH3]

Atoms in the order of the SMILES: C11, P7, C15, C17, C2, O10, Si3